Isomers of C9H9F2NO2 (calculated, gas phase, 298.15 K, machine-learned potential, ±0.2 kcal/mol):

{"isomer": "C=C[C@@H]1Cc2ncoc2[C@@H](C(F)F)O1", "enthalpy_above_the_lowest_of_these_kcal_per_mol": 0.4}
{"isomer": "C=C[C@@H]1Cc2ncoc2[C@H](C(F)F)O1", "enthalpy_above_the_lowest_of_these_kcal_per_mol": 0.0}